Computed effects of one substituent (gas phase, 298.15 K, ±0.5 kcal/mol)

Bond dissociation enthalpy:

{"substituent": "bromo", "molecule": "CC(CBr)CC#N", "product": "[CH3] + N#CC[CH]CBr", "bond_dissociation_enthalpy_kcal_per_mol": 88.2}
{"substituent": "aminomethyl", "molecule": "CC(CC#N)CCN", "product": "[CH3] + N#CC[CH]CCN", "bond_dissociation_enthalpy_kcal_per_mol": 88.9}
{"substituent": "hydroxymethyl", "molecule": "CC(CC#N)CCO", "product": "[CH3] + N#CC[CH]CCO", "bond_dissociation_enthalpy_kcal_per_mol": 89.2}
{"substituent": "benzyl", "molecule": "CC(CC#N)CCc1ccccc1", "product": "[CH3] + N#CC[CH]CCc1ccccc1", "bond_dissociation_enthalpy_kcal_per_mol": 89.3}
{"substituent": "cyclopropyl", "molecule": "CC(CC#N)CC1CC1", "product": "[CH3] + N#CC[CH]CC1CC1", "bond_dissociation_enthalpy_kcal_per_mol": 90.0}
{"substituent": "chloro", "molecule": "CC(CCl)CC#N", "product": "[CH3] + N#CC[CH]CCl", "bond_dissociation_enthalpy_kcal_per_mol": 90.1}
{"substituent": "trifluoromethyl", "molecule": "CC(CC#N)CC(F)(F)F", "product": "[CH3] + N#CC[CH]CC(F)(F)F", "bond_dissociation_enthalpy_kcal_per_mol": 90.2}
{"substituent": "H", "molecule": "CC(C)CC#N", "product": "[CH3] + C[CH]CC#N", "bond_dissociation_enthalpy_kcal_per_mol": 90.2}
{"substituent": "nitro", "molecule": "CC(CC#N)C[N+](=O)[O-]", "product": "[CH3] + N#CC[CH]C[N+](=O)[O-]", "bond_dissociation_enthalpy_kcal_per_mol": 90.2}
{"substituent": "acetamido", "molecule": "CC(=O)NCC(C)CC#N", "product": "CC(=O)NC[CH]CC#N + [CH3]", "bond_dissociation_enthalpy_kcal_per_mol": 90.5}
{"substituent": "acetyl", "molecule": "CC(=O)CC(C)CC#N", "product": "CC(=O)C[CH]CC#N + [CH3]", "bond_dissociation_enthalpy_kcal_per_mol": 90.5}
{"substituent": "vinyl", "molecule": "C=CCC(C)CC#N", "product": "C=CC[CH]CC#N + [CH3]", "bond_dissociation_enthalpy_kcal_per_mol": 90.7}
{"substituent": "methoxycarbonyl", "molecule": "COC(=O)CC(C)CC#N", "product": "COC(=O)C[CH]CC#N + [CH3]", "bond_dissociation_enthalpy_kcal_per_mol": 91.0}
{"substituent": "phenyl", "molecule": "CC(CC#N)Cc1ccccc1", "product": "[CH3] + N#CC[CH]Cc1ccccc1", "bond_dissociation_enthalpy_kcal_per_mol": 91.1}
{"substituent": "carboxy", "molecule": "CC(CC#N)CC(=O)O", "product": "[CH3] + N#CC[CH]CC(=O)O", "bond_dissociation_enthalpy_kcal_per_mol": 91.1}
{"substituent": "amino", "molecule": "CC(CN)CC#N", "product": "[CH3] + N#CC[CH]CN", "bond_dissociation_enthalpy_kcal_per_mol": 91.2}
{"substituent": "acetoxy", "molecule": "CC(=O)OCC(C)CC#N", "product": "CC(=O)OC[CH]CC#N + [CH3]", "bond_dissociation_enthalpy_kcal_per_mol": 91.5}
{"substituent": "methoxy", "molecule": "COCC(C)CC#N", "product": "COC[CH]CC#N + [CH3]", "bond_dissociation_enthalpy_kcal_per_mol": 91.9}
{"substituent": "fluoro", "molecule": "CC(CF)CC#N", "product": "[CH3] + N#CC[CH]CF", "bond_dissociation_enthalpy_kcal_per_mol": 92.1}
{"substituent": "cyano", "molecule": "CC(CC#N)CC#N", "product": "[CH3] + N#CC[CH]CC#N", "bond_dissociation_enthalpy_kcal_per_mol": 92.5}

{"substituent": "aminomethyl", "molecule": "COC(N)C(=O)NCCN", "product": "COC(N)C(=O)[N]CCN + [H]", "bond_dissociation_enthalpy_kcal_per_mol": 109.2}
{"substituent": "methylthio", "molecule": "COC(N)C(=O)NCSC", "product": "COC(N)C(=O)[N]CSC + [H]", "bond_dissociation_enthalpy_kcal_per_mol": 109.6}
{"substituent": "tert-butyl", "molecule": "COC(N)C(=O)NCC(C)(C)C", "product": "COC(N)C(=O)[N]CC(C)(C)C + [H]", "bond_dissociation_enthalpy_kcal_per_mol": 109.6}
{"substituent": "mercapto", "molecule": "COC(N)C(=O)NCS", "product": "COC(N)C(=O)[N]CS + [H]", "bond_dissociation_enthalpy_kcal_per_mol": 109.9}
{"substituent": "acetyl", "molecule": "COC(N)C(=O)NCC(C)=O", "product": "COC(N)C(=O)[N]CC(C)=O + [H]", "bond_dissociation_enthalpy_kcal_per_mol": 110.0}
{"substituent": "methoxy", "molecule": "COCNC(=O)C(N)OC", "product": "COC[N]C(=O)C(N)OC + [H]", "bond_dissociation_enthalpy_kcal_per_mol": 110.4}
{"substituent": "hydroxymethyl", "molecule": "COC(N)C(=O)NCCO", "product": "COC(N)C(=O)[N]CCO + [H]", "bond_dissociation_enthalpy_kcal_per_mol": 110.6}
{"substituent": "vinyl", "molecule": "C=CCNC(=O)C(N)OC", "product": "C=CC[N]C(=O)C(N)OC + [H]", "bond_dissociation_enthalpy_kcal_per_mol": 110.8}
{"substituent": "trifluoromethyl", "molecule": "COC(N)C(=O)NCC(F)(F)F", "product": "COC(N)C(=O)[N]CC(F)(F)F + [H]", "bond_dissociation_enthalpy_kcal_per_mol": 111.0}
{"substituent": "methoxycarbonyl", "molecule": "COC(=O)CNC(=O)C(N)OC", "product": "COC(=O)C[N]C(=O)C(N)OC + [H]", "bond_dissociation_enthalpy_kcal_per_mol": 111.2}
{"substituent": "cyano", "molecule": "COC(N)C(=O)NCC#N", "product": "COC(N)C(=O)[N]CC#N + [H]", "bond_dissociation_enthalpy_kcal_per_mol": 111.4}
{"substituent": "ethynyl", "molecule": "C#CCNC(=O)C(N)OC", "product": "C#CC[N]C(=O)C(N)OC + [H]", "bond_dissociation_enthalpy_kcal_per_mol": 111.4}
{"substituent": "4-pyridyl", "molecule": "COC(N)C(=O)NCc1ccncc1", "product": "COC(N)C(=O)[N]Cc1ccncc1 + [H]", "bond_dissociation_enthalpy_kcal_per_mol": 111.5}
{"substituent": "bromo", "molecule": "COC(N)C(=O)NCBr", "product": "COC(N)C(=O)[N]CBr + [H]", "bond_dissociation_enthalpy_kcal_per_mol": 111.7}
{"substituent": "carboxy", "molecule": "COC(N)C(=O)NCC(=O)O", "product": "COC(N)C(=O)[N]CC(=O)O + [H]", "bond_dissociation_enthalpy_kcal_per_mol": 111.7}
{"substituent": "methylsulfonyl", "molecule": "COC(N)C(=O)NCS(C)(=O)=O", "product": "COC(N)C(=O)[N]CS(C)(=O)=O + [H]", "bond_dissociation_enthalpy_kcal_per_mol": 111.9}
{"substituent": "carbamoyl", "molecule": "COC(N)C(=O)NCC(N)=O", "product": "COC(N)C(=O)[N]CC(N)=O + [H]", "bond_dissociation_enthalpy_kcal_per_mol": 112.2}
{"substituent": "fluoro", "molecule": "COC(N)C(=O)NCF", "product": "COC(N)C(=O)[N]CF + [H]", "bond_dissociation_enthalpy_kcal_per_mol": 112.3}
{"substituent": "formyl", "molecule": "COC(N)C(=O)NCC=O", "product": "COC(N)C(=O)[N]CC=O + [H]", "bond_dissociation_enthalpy_kcal_per_mol": 112.7}
{"substituent": "cyanomethyl", "molecule": "COC(N)C(=O)NCCC#N", "product": "COC(N)C(=O)[N]CCC#N + [H]", "bond_dissociation_enthalpy_kcal_per_mol": 112.9}

Deprotonation enthalpy:

{"substituent": "nitro", "molecule": "C=CCC(O)C[N+](=O)[O-]", "product": "C=CCC(O)[CH-][N+](=O)[O-]", "deprotonation_enthalpy_kcal_per_mol": 345.3}
{"substituent": "formyl", "molecule": "C=CCC(O)CC=O", "product": "C=CCC(O)[CH-]C=O", "deprotonation_enthalpy_kcal_per_mol": 352.7}
{"substituent": "acetyl", "molecule": "C=CCC(O)CC(C)=O", "product": "C=CCC(O)[CH-]C(C)=O", "deprotonation_enthalpy_kcal_per_mol": 355.4}
{"substituent": "carboxy", "molecule": "C=CCC(O)CC(=O)O", "product": "C=CCC(O)[CH-]C(=O)O", "deprotonation_enthalpy_kcal_per_mol": 358.8}
{"substituent": "methylsulfonyl", "molecule": "C=CCC(O)CS(C)(=O)=O", "product": "C=CCC(O)[CH-]S(C)(=O)=O", "deprotonation_enthalpy_kcal_per_mol": 359.1}
{"substituent": "cyano", "molecule": "C=CCC(O)CC#N", "product": "C=CCC(O)[CH-]C#N", "deprotonation_enthalpy_kcal_per_mol": 362.9}
{"substituent": "methoxycarbonyl", "molecule": "C=CCC(O)CC(=O)OC", "product": "C=CCC(O)[CH-]C(=O)OC", "deprotonation_enthalpy_kcal_per_mol": 363.1}
{"substituent": "carbamoyl", "molecule": "C=CCC(O)CC(N)=O", "product": "C=CCC(O)[CH-]C(N)=O", "deprotonation_enthalpy_kcal_per_mol": 366.1}